Vibrations, computed (gas phase, harmonic):

C=C(C)[C@@H](Cl)CC[S@](C)=O, C7H13ClOS

Harmonic vibrations (cm^-1): 34, 50, 69, 91, 131, 171, 182, 202, 213, 246, 302, 338, 368, 384, 460, 496, 544, 665, 702, 722, 746, 792, 863, 929, 948, 957, 986, 996, 1035, 1065, 1085, 1088, 1114, 1160, 1224, 1258, 1313, 1325, 1331, 1335, 1393, 1419, 1450, 1458, 1460, 1475, 1486, 1495, 1505, 1702, 3036, 3040, 3043, 3045, 3089, 3102, 3106, 3117, 3136, 3146, 3149, 3160, 3237
Zero-point energy: 118.9 kcal/mol
Entropy at 298.15 K (vibrations below 60 cm^-1 counted as 60): 471.5 J/(mol K)
Rotational constants (GHz): 1.691, 0.444, 0.390

C=C(C)CC[C@@H](Cl)C(C)=O, C8H13ClO

Harmonic vibrations (cm^-1): 33, 62, 65, 92, 128, 159, 192, 207, 230, 292, 363, 396, 417, 431, 545, 555, 604, 714, 730, 785, 828, 897, 920, 941, 972, 996, 1029, 1042, 1064, 1082, 1121, 1184, 1208, 1221, 1272, 1314, 1358, 1370, 1391, 1408, 1419, 1451, 1475, 1479, 1486, 1491, 1497, 1507, 1702, 1783, 3027, 3037, 3043, 3065, 3085, 3096, 3108, 3120, 3123, 3128, 3138, 3168, 3227
Zero-point energy: 121.9 kcal/mol
Entropy at 298.15 K (vibrations below 60 cm^-1 counted as 60): 456.9 J/(mol K)
Rotational constants (GHz): 1.461, 0.773, 0.645

C=C(C)CC[C@@H](Cl)C1CC1, C9H15Cl

Harmonic vibrations (cm^-1): 34, 45, 72, 94, 156, 174, 202, 248, 301, 388, 397, 407, 429, 453, 560, 672, 727, 778, 788, 834, 858, 898, 920, 937, 946, 979, 994, 1030, 1052, 1059, 1074, 1078, 1118, 1135, 1174, 1185, 1201, 1224, 1246, 1280, 1308, 1330, 1365, 1392, 1416, 1437, 1452, 1474, 1476, 1488, 1496, 1504, 1519, 1704, 3025, 3031, 3039, 3073, 3083, 3088, 3102, 3125, 3141, 3141, 3149, 3167, 3230, 3231, 3244
Zero-point energy: 137.8 kcal/mol
Entropy at 298.15 K (vibrations below 60 cm^-1 counted as 60): 446.3 J/(mol K)
Rotational constants (GHz): 1.466, 0.743, 0.597